Tautomers (computed, isolated molecules, 298.15 K, from a machine-learned potential, ±0.02 eV):

tautomer A: tautomer B, ΔH (A to B) (eV), ΔG (A to B) (eV), B at equilibrium (%)
- CSC=NC(=O)CC(F)(F)F: CSC=NC(O)=CC(F)(F)F, 0.512, 0.525, <1
- CSC=NC(C)=O: C=C(O)N=CSC, 0.673, 0.703, <1
- CSCC(=O)N=COc1ccccc1: CSC=C(O)N=COc1ccccc1, 0.438, 0.448, <1
- C[Si](C)(C)C=NC(=O)CC#N: C[Si](C)(C)C=NC(O)=CC#N, 0.281, 0.266, <1
- C[Si](C)(C)C=NC(=O)CC1CCC1: C[Si](C)(C)C=NC(O)=CC1CCC1, 0.573, 0.547, <1
- C[Si](C)(C)C=NC(=O)Cc1ccco1: C[Si](C)(C)C=NC(O)=Cc1ccco1, 0.253, 0.288, <1
- C[Si](C)(C)CC(=O)N=CCl: C[Si](C)(C)C=C(O)N=CCl, 0.612, 0.626, <1
- C[Si](C)(C)CC(=O)N=CO: C[Si](C)(C)C=C(O)N=CO, 0.837, 0.826, <1
- C[Si](C)(C)CC(=O)N=CO: C[Si](C)(C)C=C(O)NC=O, 0.287, 0.279, <1
- C[Si](C)(C)CC(=O)N=CO: C[Si](C)(C)CC(=O)NC=O, -0.425, -0.448, >99
- C[Si](C)(C)CC(=O)N=CO: C[Si](C)(C)CC(O)=NC=O, -0.009, -0.005, 54